## Computed heats of reaction (gas phase, 298.15 K, ±2 kJ/mol)

reaction: type, heat of reaction (kJ/mol), Gibbs energy of reaction (kJ/mol)
N#Cc1nc(S)c[nH]1 + chlorine (ClCl) -> N#Cc1nc(S)c(Cl)[nH]1 + hydrogen chloride (Cl): chlorination of the aromatic ring, -105, -102
NCc1c[nH]c(N)n1 + chlorine (ClCl) -> NCc1nc(N)[nH]c1Cl + hydrogen chloride (Cl): chlorination of the aromatic ring, -111, -110
NCc1c[nH]c(S)n1 + methane (C) -> methylamine (CN) + Cc1c[nH]c(S)n1: exchange of groups with methane, 18, 10
NCc1nc(F)c[nH]1 + chlorine (ClCl) -> NC(Cl)c1nc(F)c[nH]1 + hydrogen chloride (Cl): chlorination of a saturated carbon, -131, -129
NCc1nc(N)c[nH]1 + methane (C) -> methylamine (CN) + Cc1nc(N)c[nH]1: exchange of groups with methane, 24, 13
Nc1c[nH]c(Cl)n1 + chlorine (ClCl) -> Nc1nc(Cl)[nH]c1Cl + hydrogen chloride (Cl): chlorination of the aromatic ring, -109, -108
Nc1c[nH]c(S)n1 + chlorine (ClCl) -> Nc1nc(S)[nH]c1Cl + hydrogen chloride (Cl): chlorination of the aromatic ring, -109, -110
Nc1c[nH]cn1 + nitric acid (O[N+](=O)[O-]) -> Nc1c[nH]c([N+](=O)[O-])n1 + water (O): nitration of the aromatic ring with nitric acid, -115, -109
Nc1nc(C=O)c[nH]1 + hydrogen peroxide (OO) -> Nc1nc(C(=O)O)c[nH]1 + water (O): oxidation of the C(=O)-H group with hydrogen peroxide, -366, -359
Nc1nc(F)c[nH]1 + chlorine (ClCl) -> Nc1nc(F)c(Cl)[nH]1 + hydrogen chloride (Cl): chlorination of the aromatic ring, -102, -101
Nc1nc(S)c[nH]1 + chlorine (ClCl) -> Nc1nc(S)c(Cl)[nH]1 + hydrogen chloride (Cl): chlorination of the aromatic ring, -107, -106